## Bond dissociation enthalpies of C=CC=C(CN)C(=O)c1ccccc1 (calculated, isolated molecules, 298.15 K, from a machine-learned potential, ±0.6 kcal/mol)

| bond | radicals formed | bond dissociation enthalpy (kcal/mol) |
| --- | --- | --- |
| C-C | vinyl radical ([CH]=C) + [CH]=C(CN)C(=O)c1ccccc1 | 115.4 |
| C-C | C=CC=[C]C(=O)c1ccccc1 + [CH2]N | 92.2 |
| C-N | [CH2]C(=CC=C)C(=O)c1ccccc1 + amino radical ([NH2]) | 69.1 |
| C-C | C=CC=[C]CN + O=[C]c1ccccc1 | 93.9 |
| C-C | C=CC=C([C]=O)CN + phenyl radical ([c]1ccccc1) | 96.0 |
| C-H | [CH]=CC=C(CN)C(=O)c1ccccc1 + hydrogen atom ([H]) | 112.0 |
| C-H | C=[C]C=C(CN)C(=O)c1ccccc1 + hydrogen atom ([H]) | 97.4 |
| C-H | C=C[C]=C(CN)C(=O)c1ccccc1 + hydrogen atom ([H]) | 100.0 |
| C-H | C=CC=C([CH]N)C(=O)c1ccccc1 + hydrogen atom ([H]) | 74.2 |
| N-H | C=CC=C(C[NH])C(=O)c1ccccc1 + hydrogen atom ([H]) | 101.4 |
| C-H | C=CC=C(CN)C(=O)c1[c]cccc1 + hydrogen atom ([H]) | 111.9 |
| C-H | C=CC=C(CN)C(=O)c1c[c]ccc1 + hydrogen atom ([H]) | 112.8 |
| C-H | C=CC=C(CN)C(=O)c1cc[c]cc1 + hydrogen atom ([H]) | 112.8 |